Distorted molecules: calculated positions (pm) and forces (nN, ±0.014); atoms in the order of the SMILES, hydrogens last

**Sc1ccc([C@@H]2CO2)s1**

Energy above the relaxed shape: 293 zJ

{"atoms": ["S", "C", "C", "C", "C", "C", "C", "O", "S", "H", "H", "H", "H", "H", "H"],
 "positions": [[280.6, -169.2, -199.9], [173.1, -90.5, -83.1], [166.8, -93.5, 52.8], [59.1, -29.3, 119.8], [-21.3, 31.1, 21.7], [-148.6, 103.2, 65.6], [-260.8, 72.9, -9.3], [-186.1, 177.9, -49.2], [27.2, 0.9, -141.9], [358.6, -55.7, -223.9], [253.9, -147.1, 103.2], [60.0, -25.6, 230.5], [-153.0, 136.2, 151.9], [-361.9, 89.9, 23.0], [-262.1, 6.3, -94.4]],
 "forces": [[0.637, 2.4, 0.724], [-3.104, 1.271, -1.284], [4.416, -2.703, 1.53], [1.206, 0.449, -2.702], [-0.797, -0.899, 5.379], [7.615, -6.949, -13.976], [-6.765, -3.936, -4.472], [0.465, 6.767, 0.337], [1.45, -0.592, 1.901], [-1.045, -1.781, 0.219], [-2.26, 1.233, -0.602], [-1.017, 0.388, -1.677], [-0.563, 5.688, 12.679], [-0.452, 0.724, 0.951], [0.211, -2.061, 0.991]]}

**CO[C@@](O)(CC(C)(C)C)P(C)C**

Energy above the relaxed shape: 67 zJ

{"atoms": ["C", "O", "C", "O", "C", "C", "C", "C", "C", "P", "C", "C", "H", "H", "H", "H", "H", "H", "H", "H", "H", "H", "H", "H", "H", "H", "H", "H", "H", "H", "H", "H", "H"],
 "positions": [[-38.3, -179.7, -233.8], [6.1, -124.0, -113.1], [-27.9, 15.2, -90.4], [-166.3, 36.9, -118.4], [-1.4, 45.4, 55.8], [-49.6, -46.7, 166.1], [-191.4, -93.5, 146.8], [35.6, -167.3, 184.8], [-44.4, 32.6, 294.7], [72.3, 113.7, -216.7], [241.0, 67.7, -178.4], [61.7, 278.2, -139.6], [-0.4, -281.9, -229.5], [1.0, -129.0, -320.0], [-147.4, -187.6, -238.1], [-178.0, 49.7, -209.8], [-44.3, 143.0, 69.4], [105.8, 57.1, 68.1], [-202.8, -157.7, 55.8], [-265.6, -8.8, 131.6], [-227.6, -146.3, 235.1], [33.7, -231.0, 94.8], [5.6, -226.2, 266.9], [146.1, -139.0, 198.9], [-66.9, -29.3, 383.3], [-114.4, 116.8, 293.7], [60.7, 73.5, 313.5], [309.7, 121.5, -242.8], [270.0, 83.7, -75.8], [254.7, -40.5, -198.8], [107.9, 347.3, -206.6], [-43.7, 309.3, -126.1], [107.3, 287.2, -40.0]],
 "forces": [[-0.349, -1.576, 0.718], [-0.13, 1.537, 1.14], [-0.448, -2.181, -1.331], [1.151, -0.157, 3.325], [0.473, 0.228, -1.097], [-1.119, 0.26, 0.69], [-3.222, 0.707, -1.828], [4.472, -0.416, -2.658], [2.037, 1.402, 1.818], [-1.63, 0.378, 0.211], [1.147, -1.943, -0.164], [-1.198, 0.407, 1.35], [0.042, 0.097, -0.484], [0.156, 0.386, -0.776], [0.077, 0.409, -0.107], [-0.114, 0.36, -2.769], [-0.411, 0.821, 0.428], [0.461, 0.047, 0.045], [0.282, 0.62, 1.385], [1.64, -1.206, 0.227], [0.277, -0.338, -0.105], [-0.028, 0.376, 0.61], [-0.659, -0.897, 1.732], [-2.336, -0.499, -0.062], [-0.083, 0.166, -0.691], [0.213, -0.107, -0.023], [-2.039, -0.628, -0.514], [0.066, 0.221, -0.18], [0.06, 0.301, 0.674], [-0.189, 0.941, 0.04], [0.54, 1.016, -0.566], [0.674, -0.406, -0.488], [0.188, -0.324, -0.548]]}

**O[C@H](Cc1ccco1)[C@@H](O)c1ccc(F)cc1**

Energy above the relaxed shape: 66 zJ

{"atoms": ["O", "C", "C", "C", "C", "C", "C", "O", "C", "O", "C", "C", "C", "C", "F", "C", "C", "H", "H", "H", "H", "H", "H", "H", "H", "H", "H", "H", "H", "H"],
 "positions": [[117.7, -86.2, 227.8], [59.7, -20.6, 116.5], [-28.4, -110.2, 30.4], [-149.3, -156.9, 101.0], [-283.4, -134.3, 80.1], [-349.3, -204.8, 182.6], [-253.1, -261.6, 259.4], [-127.5, -231.9, 209.0], [186.4, 35.5, 42.2], [266.4, -69.6, 1.2], [144.7, 114.1, -82.3], [91.0, 237.3, -67.3], [45.3, 315.2, -177.3], [60.5, 260.7, -301.8], [23.8, 335.4, -408.4], [121.6, 137.7, -319.9], [157.1, 63.3, -208.7], [46.4, -146.3, 264.0], [2.9, 64.6, 150.6], [-58.3, -56.4, -56.6], [34.4, -194.8, -3.6], [-320.9, -82.2, -7.6], [-454.9, -215.4, 197.6], [-255.6, -325.5, 347.5], [234.4, 97.8, 112.2], [276.3, -125.5, 78.0], [81.0, 283.4, 35.0], [2.9, 413.7, -163.6], [130.3, 99.3, -420.4], [206.8, -34.3, -219.1]],
 "forces": [[-2.472, -2.355, 1.106], [1.844, 1.02, -0.747], [1.498, -1.044, 0.409], [-0.559, 1.606, -1.958], [2.247, 0.152, -1.443], [-0.381, -0.692, 0.989], [0.302, -0.661, 0.835], [-1.62, -1.122, 1.705], [-3.873, -0.844, -2.441], [0.995, -0.819, -0.303], [0.817, -1.248, 2.389], [-2.147, 4.794, 1.355], [0.555, -0.98, 2.05], [0.478, 0.702, -0.464], [0.085, -0.679, 0.137], [-1.063, -0.222, -0.783], [1.685, -1.945, -1.554], [2.165, 1.491, -0.65], [-0.622, 0.646, 0.216], [-0.381, 0.74, -1.055], [-0.582, 0.376, 0.229], [-0.152, -0.169, 0.812], [-0.193, 0.028, 0.121], [0.091, 0.539, -0.67], [1.203, 1.489, 1.342], [0.205, -0.475, 0.413], [0.237, -0.943, -1.803], [0.026, -0.121, -0.023], [0.277, -0.102, 0.011], [-0.664, 0.839, -0.223]]}

**CP(C)[C@@H](O)[C@@H](O)CBr**

Energy above the relaxed shape: 827 zJ

{"atoms": ["C", "P", "C", "C", "O", "C", "O", "C", "Br", "H", "H", "H", "H", "H", "H", "H", "H", "H", "H", "H", "H"],
 "positions": [[95.5, 63.8, -184.1], [59.0, -100.3, -82.3], [237.9, -128.2, -46.8], [2.5, -57.2, 92.6], [55.7, 75.9, 145.3], [-142.8, -54.7, 88.9], [-186.8, -4.4, 219.8], [-229.2, 48.0, -2.0], [-172.2, 228.9, 1.9], [145.0, 140.9, -111.1], [133.7, 45.9, -262.2], [-15.4, 108.7, -193.4], [286.7, -127.7, -133.7], [245.1, -223.5, 6.2], [268.3, -42.1, 18.2], [26.4, -122.5, 146.5], [34.0, 150.2, 93.2], [-187.7, -140.3, 79.2], [-144.9, 63.5, 253.6], [-326.0, 40.8, 13.0], [-195.7, 6.8, -110.8]],
 "forces": [[-14.007, 6.241, 22.613], [2.083, 0.989, -1.773], [-3.9, 0.804, 6.751], [-3.273, 20.006, -15.711], [0.836, -5.973, 1.933], [-2.825, 14.366, 4.635], [-6.542, -11.099, -2.981], [12.688, -5.05, -6.532], [-0.442, 1.074, 0.257], [-0.607, -2.458, -2.712], [8.795, -3.936, -17.211], [4.097, -1.291, -0.682], [3.399, -0.242, -5.265], [0.685, 0.306, -0.127], [0.098, -1.443, -0.827], [6.712, -14.901, 13.221], [-1.147, 1.095, -2.104], [-3.471, -8.106, -1.005], [6.302, 8.243, 2.898], [-7.189, -0.613, 1.526], [-2.295, 1.985, 3.095]]}